Computed enthalpies of homolysis (gas phase, 298.15 K, ±0.02 eV)

**OCc1ccnnn1**

bond: radicals formed, enthalpy of homolysis (eV)
- C-O: hydroxyl radical ([OH]) + [CH2]c1ccnnn1, 3.655
- C-C: [CH2]O + [c]1ccnnn1, 4.221
- O-H: [O]Cc1ccnnn1 + hydrogen atom ([H]), 4.598
- C-H: O[CH]c1ccnnn1 + hydrogen atom ([H]), 3.413
- C-H: OCc1[c]cnnn1 + hydrogen atom ([H]), 4.828
- C-H: OCc1c[c]nnn1 + hydrogen atom ([H]), 4.680

**CS(=O)(=O)NCO**

- C-S: methyl radical ([CH3]) + O=[S](=O)NCO, 3.349
- N-S: C[S](=O)=O + [NH]CO, 3.344
- C-N: CS([NH])(=O)=O + [CH2]O, 3.964
- C-O: [CH2]NS(C)(=O)=O + hydroxyl radical ([OH]), 4.157
- C-H: [CH2]S(=O)(=O)NCO + hydrogen atom ([H]), 4.521
- N-H: CS(=O)(=O)[N]CO + hydrogen atom ([H]), 4.541
- C-H: CS(=O)(=O)N[CH]O + hydrogen atom ([H]), 4.170
- O-H: CS(=O)(=O)NC[O] + hydrogen atom ([H]), 4.680

**CB(C)COC(F)(F)F**

- C-B: methyl radical ([CH3]) + C[B]COC(F)(F)F, 4.557
- C-B: C[B]C + [CH2]OC(F)(F)F, 4.469
- C-O: [CH2]B(C)C + [O]C(F)(F)F, 3.998
- C-O: CB(C)C[O] + F[C](F)F, 4.411
- C-F: CB(C)CO[C](F)F + fluorine atom ([F]), 5.569
- C-H: [CH2]B(C)COC(F)(F)F + hydrogen atom ([H]), 4.170
- C-H: CB(C)[CH]OC(F)(F)F + hydrogen atom ([H]), 3.828